Electron affinities of radicals (computed, isolated molecules, 298.15 K, machine-learned potential, ±0.5 kcal/mol)

radical: anion; electron affinity (kcal/mol)
[CH2]C(=O)Oc1nc(Cl)co1: [CH2-]C(=O)Oc1nc(Cl)co1; 61.8
[CH2]C(=O)Oc1nc(F)co1: [CH2-]C(=O)Oc1nc(F)co1; 61.3
[CH2]C(=O)Oc1nc(N(C)C)co1: [CH2-]C(=O)Oc1nc(N(C)C)co1; 55.9